## Geometry, calculated (isolated molecules, Å, at the energy minimum)

### CC(=O)N/C=C\CC#N, C6H8N2O

17
CC(=O)N/C=C\CC#N C6H8N2O
N 2.5421 0.9409 0.4992
H 0.7433 0.4443 -2.6786
C 1.8800 0.5540 1.3647
C -0.8933 -0.4670 0.7629
C 1.0101 0.0564 2.4289
H 1.5385 -0.7569 2.9300
H -1.8980 -0.8451 0.6445
H -0.4575 -0.4400 -3.6490
H 0.9048 0.8555 3.1650
H -0.7727 1.2211 -3.1639
C -1.0439 -0.2089 -1.6255
C -0.3500 -0.4132 1.9842
H 0.5946 0.2876 -0.4917
N -0.3354 -0.0904 -0.4500
H -0.9739 -0.7627 2.7936
C -0.3185 0.2827 -2.8503
O -2.1701 -0.6584 -1.6640

Rotational constants (GHz): 2.834, 1.009, 0.751

### O=C(OCCC(F)F)[C@]1(O)Cc2nncc(F)c2C1, C11H11F3N2O3

30
O=C(OCCC(F)F)[C@]1(O)Cc2nncc(F)c2C1 C11H11F3N2O3
C 0.1631 0.6221 -2.2178
O 2.4343 2.1680 0.0816
O -0.7150 0.6339 0.6647
O 0.5764 1.9650 1.9392
H -0.7803 -2.6381 -3.6883
F -0.0370 -1.9865 1.5256
H -2.5786 0.1812 1.2539
C 0.8248 -0.4881 -1.6763
F -2.1963 -2.2555 1.7335
H -0.2841 -0.0788 3.2643
C -1.0796 -1.8445 2.3910
C 1.3341 1.3731 -0.2618
H -1.9789 -0.3845 3.6190
H 1.3696 2.3945 -2.1481
H -0.9105 -2.5285 3.2210
C 0.4796 -1.6904 -2.2180
H -1.8377 1.5284 2.1503
C -0.4764 -1.7055 -3.2343
C -1.6733 0.5374 1.7343
H 2.2662 2.5089 0.9693
C 0.3658 1.3672 0.9103
F 1.0218 -2.8357 -1.8040
H -0.1915 2.5715 -1.3432
C -1.2258 -0.4103 2.8300
H 1.7425 -0.7439 0.2713
N -0.7400 0.5876 -3.1791
N -1.0612 -0.6072 -3.6957
C 0.6240 1.8794 -1.5411
C 1.7690 -0.0825 -0.5923
H 2.7952 -0.0381 -0.9593

Rotational constants (GHz): 0.463, 0.348, 0.255

### C[Si](C)(C)NC(N)=O, C4H12N2OSi

20
C[Si](C)(C)NC(N)=O C4H12N2OSi
Si 0.0538 -0.6894 -0.0444
H 1.1512 1.1464 1.1253
H 1.3912 -1.5968 1.8408
H 0.9711 3.4041 0.7958
C -0.3592 2.0140 0.0759
H 1.1236 -0.5468 -2.2653
H -0.4597 4.0131 0.1222
H -1.6609 -1.1438 1.6756
N 0.4241 0.9561 0.4564
H -0.5993 -0.1589 -2.3496
C 1.4044 -1.6971 0.7544
H 1.2773 -2.7554 0.5223
H 2.3905 -1.3985 0.3961
C -1.6139 -1.2051 0.5877
N 0.0038 3.2474 0.5779
H -1.8325 -2.2345 0.2986
H -0.0740 -1.8425 -2.2162
H -2.3871 -0.5590 0.1744
O -1.3399 1.8678 -0.6337
C 0.1356 -0.8211 -1.8940

Rotational constants (GHz): 2.579, 1.094, 1.014

### OCc1nc(Cc2ccccc2)co1, C11H11NO2

25
OCc1nc(Cc2ccccc2)co1 C11H11NO2
C 0.7999 -0.3987 -0.9943
C -1.5715 -0.8151 -1.7324
C -2.9749 0.9672 -2.5444
O 3.7318 -1.1419 3.2728
C 1.6123 -0.4302 2.4633
C -2.7976 -0.3727 -2.2172
N 1.9483 -0.6609 1.2398
C -0.5085 0.0718 -1.5699
H 1.9691 -1.4090 4.3046
O 0.3734 0.0652 2.6264
C 0.8276 -0.2855 0.4935
H -1.1183 0.5346 1.2316
H -3.6113 -1.0731 -2.3417
C -0.1220 0.1537 1.3457
H -2.0490 2.9019 -2.6425
H 0.9828 -1.4391 -1.2688
C -0.6958 1.4128 -1.9014
H 0.1236 2.1096 -1.7791
H -1.4363 -1.8584 -1.4773
H 3.7078 -1.2596 2.3164
C 2.4636 -0.6772 3.6603
H 2.5645 0.2492 4.2294
C -1.9199 1.8597 -2.3868
H 1.6269 0.1830 -1.4051
H -3.9263 1.3126 -2.9229

Rotational constants (GHz): 2.337, 0.295, 0.289